## Geometry (calculated, gas phase, Å, at the energy minimum)

53
C16H31N3O2S
H -3.011 1.898 1.424
H 3.335 -2.062 2.965
C -2.368 2.703 1.774
H -0.173 0.233 3.407
C 0.544 1.140 1.552
H 1.663 -0.409 3.047
H -0.309 -0.675 -2.212
H 4.050 0.424 1.805
O 4.454 0.771 0.998
C -3.038 -0.596 -1.804
H 2.976 2.213 0.895
C 2.736 -1.844 2.082
C 1.636 -2.901 1.903
C -1.989 0.525 -1.608
H 3.422 -1.855 1.236
C 0.686 -1.151 0.317
H 1.365 -3.326 2.871
C -3.462 -0.503 -3.273
H -1.223 1.118 -3.548
H 3.614 -1.005 -0.752
C -2.056 1.383 -2.890
H -0.300 -1.933 2.020
H -0.171 -3.058 0.692
C 3.377 1.384 0.311
N 2.227 -0.479 2.210
C 1.443 0.006 1.048
H 0.102 1.620 0.682
H 1.929 -2.483 -0.621
N 1.567 -1.554 -0.759
H -2.752 -1.041 -3.906
H -4.205 1.510 -3.089
H 3.797 1.782 -0.612
H 2.622 -0.175 -1.967
H -1.289 0.097 2.049
H -2.986 3.539 2.090
H 0.134 0.811 -1.363
C -0.591 -0.009 -1.392
C -0.561 0.750 2.527
H -1.977 2.449 -2.683
H -3.902 -0.415 -1.163
H 2.026 -3.729 1.308
H -3.391 1.231 -4.628
H -2.635 -1.570 -1.532
N 2.295 0.503 -0.023
S -1.430 2.177 3.218
C 2.626 -0.571 -0.948
H -4.451 -0.923 -3.455
O -0.583 -0.728 -0.164
C 0.381 -2.306 1.256
H -2.252 1.130 -0.739
C -3.370 0.991 -3.566
H 1.184 1.879 2.039
H -1.716 3.034 0.969

Structure: CSCC[C@@]12NCCC[C@]1(OCC1CCCC1)NCN2CO

47
C15H26F2O3S
C 0.357 2.030 -1.703
C 0.526 -1.469 -1.240
C 1.493 -0.274 -1.083
H -3.233 3.255 1.424
C -0.587 -0.473 -1.674
S 2.369 -4.163 -0.915
C 1.634 2.822 -1.926
H -0.444 -3.149 -0.310
C 1.125 -5.460 -1.011
H 0.239 2.264 3.725
H -2.225 -0.951 -0.376
H -1.165 -0.786 -2.546
C -1.771 0.344 1.688
H -2.083 3.064 3.567
H 2.521 -0.411 -1.418
H 0.051 2.167 -0.664
C 0.542 0.553 -1.982
H -1.517 0.510 3.793
C -0.902 0.638 2.901
H 0.193 -5.096 -1.438
H 2.363 1.941 -3.502
H 1.451 -3.711 1.239
H -1.773 2.735 0.557
O -2.816 1.291 1.634
H 0.826 -2.051 -2.114
C -0.333 2.038 2.826
C 0.323 -2.407 -0.069
H 2.376 -2.369 0.584
H 1.526 -6.237 -1.657
H 1.474 3.868 -1.671
C -1.599 -0.085 -0.621
H -2.258 0.702 -0.999
O -0.954 0.366 0.568
H -0.030 -1.846 0.798
H 2.428 2.439 -1.277
H 0.327 2.108 1.961
H -0.429 2.442 -2.342
O 2.061 2.823 -3.282
C -2.348 2.627 1.479
C -1.479 3.015 2.659
F 0.124 -0.289 2.972
H -2.271 -0.623 1.785
H 0.826 0.412 -3.028
H 1.486 0.103 -0.059
F -0.974 4.286 2.430
C 1.611 -3.109 0.344
H 0.939 -5.883 -0.025

Structure: CSCC[C@@H]1C[C@H](CCO)[C@@H]1CO[C@@H]1OC[C@H](F)C[C@@H]1F

57
C19H33F3OS
H 2.551 1.277 -1.250
C 0.680 2.285 -1.496
H 1.412 0.037 0.913
H -1.276 3.019 -1.690
C -0.807 2.036 -1.686
H -2.202 2.808 1.566
C 1.575 1.075 -1.699
H -3.308 2.744 -2.057
F 1.680 5.266 -3.044
F 0.340 5.036 -1.369
H -0.960 1.619 -2.683
F 2.402 4.481 -1.170
H -2.183 3.756 0.076
H -3.119 0.461 1.612
H 2.795 -1.722 1.312
H 0.712 -2.990 -1.600
H 2.885 -3.462 1.285
C -3.607 0.655 0.659
H -3.808 1.051 -2.029
H 2.359 -1.370 -2.419
O 1.092 3.265 -2.497
H 0.152 -0.511 -1.787
H -1.129 0.502 1.421
H 2.833 -5.266 3.529
C -1.480 1.137 -0.613
H 1.257 -1.743 3.223
C 1.539 -2.710 -0.942
C 1.369 4.478 -2.029
C 1.854 -5.392 3.070
H 0.525 -3.653 0.694
H -0.332 -1.559 1.720
H 2.725 -2.635 3.579
H -1.702 0.171 -1.078
C 2.061 -1.342 -1.369
H -4.616 1.006 0.875
H -0.860 -1.808 0.074
C -2.725 2.984 0.625
H 2.960 -1.084 -0.801
H 2.316 -3.467 -1.070
S 0.776 -4.012 3.489
H -4.722 2.263 -1.130
H -0.093 1.793 0.913
H 1.740 0.973 -2.774
H -3.712 3.382 0.864
C 0.021 -1.584 0.687
C -0.545 0.861 0.573
H 1.962 -5.503 1.993
C 1.018 -0.242 -1.171
C -2.863 1.695 -0.183
H 0.859 2.731 -0.521
C 1.040 -2.708 0.503
C 0.542 -0.199 0.288
C 1.825 -2.637 2.962
C -3.718 1.957 -1.426
H 1.389 -6.289 3.470
C 2.209 -2.627 1.486
H -3.690 -0.291 0.120

Structure: CSCC[C@@H]1CC[C@@H]2C[C@@H](OC(F)(F)F)C[C@H](C(C)(C)C)C[C@H]2C1